**Reaction enthalpies from bond strengths, computed (isolated molecules, 298.15 K, bond dissociation enthalpies in kJ/mol, machine-learned potential, ±2 kJ/mol)**

CCc1ccc(Br)cc1 + hydrogen sulfide, S -> CCc1ccc(S)cc1 + hydrogen bromide, Br
Broken: C-Br in CCc1ccc(Br)cc1 344.9, S-H in hydrogen sulfide, S 380.5
Formed: C-S in CCc1ccc(S)cc1 367.4, Br-H in hydrogen bromide, Br 364.7
ΔH = 725.4 - 732.1 = -6.7 kJ/mol

CCc1ccc(C(=O)OC)cc1 + water, O -> COC(=O)c1ccc(CO)cc1 + methane, C
Broken: C-C in CCc1ccc(C(=O)OC)cc1 322.2, O-H in water, O 496.4
Formed: C-O in COC(=O)c1ccc(CO)cc1 336.8, C-H in methane, C 438.0
ΔH = 818.6 - 774.8 = 43.8 kJ/mol

CCc1ccc(C(N)=O)cc1 + hydrogen fluoride, F -> fluoromethane, CF + Cc1ccc(C(N)=O)cc1
Broken: C-C in CCc1ccc(C(N)=O)cc1 322.8, F-H in hydrogen fluoride, F 570.3
Formed: C-F in fluoromethane, CF 461.5, C-H in Cc1ccc(C(N)=O)cc1 373.2
ΔH = 893.1 - 834.7 = 58.4 kJ/mol

CCc1ccc(CC)cc1 + hydrogen peroxide, OO -> CCc1ccc(CCO)cc1 + water, O
Broken: C-H in CCc1ccc(CC)cc1 425.7, O-O in hydrogen peroxide, OO 209.5
Formed: C-O in CCc1ccc(CCO)cc1 401.0, H-O in water, O 496.4
ΔH = 635.2 - 897.4 = -262.2 kJ/mol

CCc1ccc(CO)cc1 + methane, C -> propane, CCC + benzyl alcohol, OCc1ccccc1
Broken: C-C in CCc1ccc(CO)cc1 428.3, C-H in methane, C 438.0
Formed: C-C in propane, CCC 372.4, C-H in benzyl alcohol, OCc1ccccc1 472.2
ΔH = 866.3 - 844.6 = 21.7 kJ/mol